Calculated vibrations (gas phase, harmonic)

C=C(C)[C@@H]1C[C@@H]1/C=C/S, C8H12S

Harmonic vibrations (cm^-1): 49, 65, 119, 137, 191, 198, 237, 262, 341, 382, 402, 417, 508, 587, 702, 770, 787, 815, 840, 864, 914, 926, 959, 963, 975, 1000, 1050, 1063, 1069, 1116, 1128, 1184, 1216, 1266, 1275, 1316, 1398, 1406, 1429, 1449, 1487, 1496, 1501, 1675, 1703, 2704, 3027, 3088, 3127, 3139, 3146, 3148, 3148, 3166, 3171, 3235, 3238
Zero-point energy: 4.772 eV
Entropy at 298.15 K (vibrations below 60 cm^-1 counted as 60): 424.0 J/(mol K)
Rotational constants (GHz): 2.219, 0.675, 0.596

C=C(C)[C@@H]1C[C@@H]1/C=C\c1ccc(OC)cc1, C15H18O

Harmonic vibrations (cm^-1): 16, 35, 56, 69, 91, 102, 162, 183, 199, 244, 249, 278, 293, 329, 346, 393, 416, 428, 484, 496, 525, 538, 608, 631, 676, 700, 726, 735, 774, 796, 825, 829, 843, 861, 889, 914, 926, 954, 966, 983, 986, 1002, 1030, 1046, 1061, 1071, 1083, 1110, 1128, 1135, 1153, 1183, 1196, 1212, 1213, 1228, 1263, 1276, 1294, 1334, 1338, 1350, 1404, 1427, 1444, 1448, 1464, 1480, 1488, 1496, 1500, 1506, 1517, 1555, 1619, 1660, 1690, 1703, 3021, 3024, 3085, 3089, 3125, 3133, 3143, 3144, 3146, 3158, 3165, 3177, 3182, 3189, 3206, 3220, 3233, 3236
Zero-point energy: 7.894 eV
Entropy at 298.15 K (vibrations below 60 cm^-1 counted as 60): 527.2 J/(mol K)
Rotational constants (GHz): 1.389, 0.213, 0.205

C=C(C)[C@@H]1C[C@@H]1/C=C\c1ccc([N+](=O)[O-])cc1, C14H15NO2

Harmonic vibrations (cm^-1): 17, 33, 48, 60, 69, 98, 134, 177, 198, 244, 254, 284, 300, 338, 374, 398, 421, 442, 501, 522, 529, 594, 604, 635, 686, 701, 712, 750, 778, 788, 806, 843, 854, 869, 879, 898, 917, 925, 964, 988, 989, 1000, 1002, 1034, 1045, 1062, 1074, 1110, 1122, 1133, 1135, 1152, 1199, 1212, 1224, 1263, 1281, 1330, 1342, 1352, 1384, 1405, 1427, 1431, 1448, 1466, 1488, 1496, 1500, 1535, 1579, 1645, 1646, 1687, 1704, 3024, 3084, 3127, 3134, 3145, 3148, 3151, 3170, 3184, 3189, 3201, 3233, 3234, 3236, 3239
Zero-point energy: 7.069 eV
Entropy at 298.15 K (vibrations below 60 cm^-1 counted as 60): 532.8 J/(mol K)
Rotational constants (GHz): 1.183, 0.190, 0.179

C=C(C)[C@@H]1C[C@H]1/C=C/c1ccc([N+](=O)[O-])cc1, C14H15NO2

Harmonic vibrations (cm^-1): 12, 31, 43, 55, 56, 86, 138, 163, 187, 206, 228, 259, 307, 319, 374, 394, 417, 429, 478, 505, 519, 533, 548, 641, 671, 697, 709, 760, 785, 825, 836, 844, 872, 878, 884, 910, 915, 950, 954, 977, 990, 994, 1022, 1032, 1037, 1065, 1074, 1106, 1122, 1131, 1135, 1189, 1202, 1219, 1242, 1264, 1284, 1323, 1339, 1346, 1381, 1384, 1412, 1436, 1447, 1456, 1487, 1500, 1502, 1536, 1579, 1645, 1648, 1698, 1704, 3029, 3089, 3130, 3135, 3139, 3146, 3148, 3152, 3163, 3187, 3200, 3234, 3235, 3238, 3241
Zero-point energy: 7.054 eV
Entropy at 298.15 K (vibrations below 60 cm^-1 counted as 60): 541.4 J/(mol K)
Rotational constants (GHz): 1.688, 0.135, 0.133